# Molecules in contact (calculated, gas phase, best geometry found, against the relaxed molecules far apart, ±0.004 eV)

pair                            energy gained on contact (eV)  closest contact
CC(=S)OCO with CN(C)C           0.185                          H···N 1.75 Å
[SiH3]/C=C/P with Cc1ccccc1     0.225                          H···H 2.84 Å
O=NCCCl with C1CCOC1            0.229                          H···O 2.25 Å
C[C@@H](C=O)CCl with Nc1ccccc1  0.332                          O···H 2.50 Å